**Conformers, computed (isolated molecules, atoms numbered as in the SMILES, hydrogens last, ±0.4 kJ/mol)**

methoxycarbonylacetylene, C#CC(=O)OC

conformer	shape	relative energy (kJ/mol)
1	C2-C3-O5-C6 -180°	0.00
2	C2-C3-O5-C6 0°	20.74

Cc1nnc(C/C=N\c2ccc3cccc([N+](=O)[O-])c3c2)[nH]1

conformer	shape	relative energy (kJ/mol)
1	N4-C5-C6-C7 91°; C5-C6-C7-N8 113°; C7-N8-C9-C10 107°; C15-C16-N17-O18 -142°; hydrogen bond N22-H···O18 2.05 Å	0.00
2	N4-C5-C6-C7 95°; C5-C6-C7-N8 112°; C7-N8-C9-C10 105°; C15-C16-N17-O18 35°; hydrogen bond N22-H···O19 2.05 Å	0.03
3	N4-C5-C6-C7 -64°; C5-C6-C7-N8 -32°; C7-N8-C9-C10 121°; C15-C16-N17-O18 44°; hydrogen bond N22-H···O19 2.12 Å	3.60

O/N=C/Nc1cocn1

conformer	shape	relative energy (kJ/mol)
1	H10-O1-N2-C3 -180°; N2-C3-N4-C5 -1°; C3-N4-C5-C6 1°	0.00
2	H10-O1-N2-C3 -180°; N2-C3-N4-C5 179°; C3-N4-C5-C6 1°	13.12
3	H10-O1-N2-C3 -179°; N2-C3-N4-C5 180°; C3-N4-C5-C6 -180°	13.88